## Calculated geometry (gas phase, Å, at the energy minimum)

20
C8H9NO2
C -0.5388 1.3721 2.4295
C 1.1509 0.6682 0.5636
H 0.4297 -1.3536 0.4270
C 1.2076 -0.7219 0.0031
C 0.8445 -2.0792 -3.3870
H -0.2819 1.2767 3.4773
H 0.7344 -3.1367 -3.5951
C 1.0817 -0.7258 -1.5015
H 2.1630 -1.1952 0.2423
O 0.9419 -1.9773 -1.9608
H -0.0176 -1.5238 -3.7458
O 1.1185 0.2477 -2.2081
H -2.0436 1.9586 1.0189
C -2.9720 1.1152 2.6894
H -2.0056 2.9428 2.4784
C 0.3174 1.0223 1.5057
H 1.7427 -1.6852 -3.8549
N -3.8005 0.4677 3.1697
H 1.8321 1.4016 0.1506
C -1.9042 1.9258 2.0976

Structure: COC(=O)CC=C=CCC#N

22
C7H13NSi
C -0.1086 1.4376 -1.1587
C 2.3206 -0.1857 0.7521
C -2.5962 -0.0063 -0.2143
H 0.9733 1.4214 -1.2820
H 1.4509 -1.2831 2.3590
H -0.0117 0.5936 3.1582
C 3.2303 0.0259 -0.0114
H 4.0297 0.2241 -0.6813
H -0.5617 1.5685 -2.1437
H -0.6058 -2.5382 -0.9014
H -3.0621 0.1518 -1.1883
H -0.6528 -1.5730 -2.3785
C 1.2414 -0.4752 1.6695
H -0.3701 2.3141 -0.5631
N -0.1498 -0.3940 1.2429
Si -0.7467 -0.1337 -0.3750
C -0.2437 -1.6220 -1.3684
H 0.5538 1.6146 1.7425
H -3.0148 -0.9129 0.2222
H 0.8421 -1.6860 -1.4463
H -2.8733 0.8329 0.4256
C 0.3552 0.6258 2.1407

Structure: C#C[C@H]1C[N@@]1[Si](C)(C)C

39
C13H24OS
H -1.3971 -1.6483 -2.7346
H -1.0870 -1.2804 2.7254
C -0.6045 -2.2598 2.7339
H -0.9963 0.6498 -2.9887
C 0.7562 -1.6699 0.6950
H -0.2571 -3.3970 -1.2690
C -0.2509 -0.5140 -1.3516
C 1.4808 3.5455 -0.2838
C 0.2414 1.9784 -1.8421
H 1.1676 1.7501 -2.3755
H 0.6298 4.2201 1.5728
C -0.2073 -2.6798 1.3238
H 1.4906 -1.3996 1.4585
H -0.7716 -0.1174 0.7126
H -2.2132 -2.1892 0.7114
H 2.1128 2.4698 2.0443
C -1.2231 -2.9445 -1.0298
H -2.3032 -1.1342 -1.3323
C -0.7338 0.8149 -1.9414
H 1.0471 4.3269 -0.9153
H -1.8800 -3.8991 0.7961
H 2.4711 3.3173 -0.6852
C 1.6235 4.1088 1.1233
H -1.6637 1.0943 -1.4331
H -0.3553 2.5249 0.1417
H -0.2023 2.8583 -2.3172
H 0.3470 -3.6203 1.3978
S 1.3701 0.8972 0.3895
H 1.3222 -2.1381 -0.1127
H -1.3085 -2.9704 3.1681
C -1.3410 -1.5531 -1.6472
H 0.2647 -2.1986 3.3884
C -1.4548 -2.9445 0.4799
H -1.9782 -3.5739 -1.5036
H 0.6688 -0.8114 -1.8685
O 2.4750 3.3583 1.9688
C 0.5755 2.3234 -0.4004
H 2.0702 5.1002 1.0686
C 0.1147 -0.3946 0.1325

Structure: C[C@H]1CCC[C@H]2CC[C@H](CCO)S[C@@H]2C1

39
C13H24OS
H 0.5713 2.6064 -1.7579
C 0.4699 -1.2679 0.3376
H 2.9312 3.8589 -0.9302
H -4.4761 0.8303 1.0055
C -0.1140 -0.0431 -0.3688
C 2.4124 3.0118 -1.3752
H 3.8778 -0.6733 -0.1661
H -3.1894 -1.0467 2.2247
H -3.6707 -1.7500 0.6992
C 2.4626 0.4391 -1.3265
C 1.9403 -1.0394 0.6939
H -1.9289 -3.0127 2.0740
H 0.0455 0.8388 0.2609
H 2.1778 1.7886 0.3550
C -1.6046 -0.1077 -0.7063
S 0.7574 0.2574 -1.9403
H 2.3075 -1.9184 1.2277
H 2.0076 -0.2046 1.3984
H 0.2997 -2.4232 2.1121
C -2.8319 -1.2763 1.2177
C -0.3075 -1.6781 1.5929
H -1.8196 0.7088 -1.4003
H 2.8168 -1.6655 -1.1610
O 1.0383 3.3527 -1.3625
H 0.4170 -2.1043 -0.3701
C 2.7299 1.7491 -0.5855
H 3.0530 0.4475 -2.2464
C 2.8457 -0.7907 -0.5080
C -2.5124 0.0480 0.5198
H -3.6229 1.7559 -0.2334
H 2.7770 2.9063 -2.4042
C -3.8118 0.7515 0.1443
H -1.8296 -1.0350 -1.2418
H -4.3368 0.1912 -0.6316
H -1.6167 -2.8438 0.3691
H 3.7940 1.7562 -0.3281
C -1.6833 -2.2806 1.3031
H -1.9840 0.6904 1.2310
H -0.3931 -0.8275 2.2771

Structure: C[C@H]1CCC[C@@H]2CC[C@H](CCO)S[C@H]2C1

27
C10H10BrN5O
H 1.0465 -2.6479 -1.7629
C 1.3629 -1.8684 -2.4408
C 1.2793 -0.5160 -2.1236
O -1.8629 1.1452 -0.8485
C -1.7593 1.1858 2.5813
Br -3.4096 2.0843 2.8152
H 1.0577 0.5305 4.3209
H -2.0955 0.5342 -1.5535
N 2.2484 -1.4429 -4.5282
H 0.5014 0.9248 -0.9564
H -1.1320 1.6751 4.5658
H 1.6019 -0.6204 2.1955
C 0.1143 -0.8747 -0.0022
H -0.7900 -1.2858 -0.4638
C -0.8687 1.1760 3.6455
N 1.8438 -2.2950 -3.6107
N 2.1767 -0.1322 -4.3049
C 1.7140 0.3241 -3.1529
N 0.8502 -0.0208 -0.9238
C -0.2422 -0.1221 1.2487
C -1.4695 0.5483 1.3711
H -3.2116 1.0749 0.5693
C 0.6570 -0.1060 2.3088
C 0.3534 0.5355 3.5024
N -2.4124 0.5037 0.3196
H 1.6902 1.4020 -3.0454
H 0.7558 -1.7119 0.2736

Structure: ONc1c(Br)cccc1CNc1cnnnc1